Calculated reaction thermochemistry (isolated molecules, 298.15 K, ±3 kJ/mol):

reaction: ΔH (kJ/mol); ΔG (kJ/mol); log10 K
- O=Cc1ccc2ccc(F)nc2c1 + [H][H] → OCc1ccc2ccc(F)nc2c1: -60.4; -25.5; 4.5
- O=Cc1ccc2ccc(F)nc2c1 + O[N+](=O)[O-] → O=Cc1cc2nc(F)ccc2cc1[N+](=O)[O-] + O: -95.7; -90.1; 15.8
- CCCC=Cc1cccc(C(C)=O)c1 + Cl → CCCCC(Cl)c1cccc(C(C)=O)c1: -51.2; -4.0; 0.7
- CCCC=Cc1cccc(C(C)=O)c1 + C=CC=C → CCCC1CC=CCC1c1cccc(C(C)=O)c1: -154.7; -89.7; 15.7
- O=[N+]([O-])c1ccc(C(=S)CCCl)cc1 + O → O=[N+]([O-])c1ccc(C(=S)CCO)cc1 + Cl: 20.4; 21.6; -3.8
- O=[N+]([O-])c1ccc(C(=S)CCCl)cc1 + C → CCCCl + O=[N+]([O-])c1ccc(C=S)cc1: 18.8; 6.9; -1.2
- C=Cc1cc(NC)cc(CN)c1C(F)(F)F + ClCl → C=Cc1cc(NC)c(Cl)c(CN)c1C(F)(F)F + Cl: -125.6; -122.1; 21.4
- C=Cc1cc(NC)cc(CN)c1C(F)(F)F + Cl → CNc1cc(CN)c(C(F)(F)F)c(CCCl)c1: -56.1; -11.4; 2.0
- CC(C)(C=O)CN + C → CC(C)(C)C=O + CN: 22.2; 12.2; -2.1
- CC(C)(C=O)CN + NO → CC(C)(C=NO)CN + O: -50.0; -45.3; 7.9
- COCC(F)NC(C)=O + C → CC(=O)NC(C)F + COC: 20.0; 13.2; -2.3
- COCC(F)NC(C)=O + ClCl → COCC(F)(Cl)NC(C)=O + Cl: -110.7; -103.6; 18.1